## Bond dissociation enthalpies, computed (isolated molecules, 298.15 K, machine-learned potential, ±1.8 kJ/mol)

### CN(C)C=C=CS

bond  radicals formed                          bond dissociation enthalpy (kJ/mol)
C-S   [CH]=C=CN(C)C + sulfanyl radical ([SH])  253
C-N   C[N]C + [CH]=C=CS                        289
C-N   methyl radical ([CH3]) + C[N]C=C=CS      295
S-H   CN(C)C=C=C[S] + hydrogen atom ([H])      340
C-H   CN(C)C=C=[C]S + hydrogen atom ([H])      351
C-H   CN(C)[C]=C=CS + hydrogen atom ([H])      372
C-H   [CH2]N(C)C=C=CS + hydrogen atom ([H])    384

### C=C(C)C(O)C=CC=O

bond  radicals formed                             bond dissociation enthalpy (kJ/mol)
C-H   C=C(C)[C](O)C=CC=O + hydrogen atom ([H])    270
C-C   C=[C]C + O=CC=C[CH]O                        283
C-O   C=C(C)[CH]C=CC=O + hydroxyl radical ([OH])  305
C-C   C=C(C)[CH]O + [CH]=CC=O                     357
C-H   [CH2]C(=C)C(O)C=CC=O + hydrogen atom ([H])  373
C-H   C=C(C)C(O)C=C[C]=O + hydrogen atom ([H])    378
C-C   [CH]=CC(O)C(=C)C + formyl radical ([CH]=O)  411
C-C   C=[C]C(O)C=CC=O + methyl radical ([CH3])    427
O-H   C=C(C)C([O])C=CC=O + hydrogen atom ([H])    450
C-H   C=C(C)C(O)[C]=CC=O + hydrogen atom ([H])    459
C-H   C=C(C)C(O)C=[C]C=O + hydrogen atom ([H])    465
C-H   [CH]=C(C)C(O)C=CC=O + hydrogen atom ([H])   469

### C#CCCC=N

bond  radicals formed                    bond dissociation enthalpy (kJ/mol)
C-C   C#C[CH2] + [CH2]C=N                284
C-H   C#CC[CH]C=N + hydrogen atom ([H])  371
C-H   C#C[CH]CC=N + hydrogen atom ([H])  373
C-C   C#CC[CH2] + [CH]=N                 374
N-H   C#CCCC=[N] + hydrogen atom ([H])   375
C-H   C#CCC[C]=N + hydrogen atom ([H])   397
C-C   [C]#C + [CH2]CC=N                  523
C-H   [C]#CCCC=N + hydrogen atom ([H])   553

### CBCCO

bond  radicals formed                     bond dissociation enthalpy (kJ/mol)
C-C   [CH2]BC + [CH2]O                    330
C-H   CB[CH]CO + hydrogen atom ([H])      380
C-O   [CH2]CBC + hydroxyl radical ([OH])  392
C-H   CBC[CH]O + hydrogen atom ([H])      395
C-H   [CH2]BCCO + hydrogen atom ([H])     401
C-B   [BH]C + [CH2]CO                     430
B-H   C[B]CCO + hydrogen atom ([H])       433
C-B   methyl radical ([CH3]) + [BH]CCO    435
O-H   CBCC[O] + hydrogen atom ([H])       440